**Reaction enthalpies from bond strengths, calculated (isolated molecules, 298.15 K, bond dissociation enthalpies in kJ/mol, ±3 kJ/mol)**

O=C(Nc1nccnn1)c1cccnc1 + Cl (hydrogen chloride) → Clc1cccnc1 (3-chloropyridine) + O=CNc1nccnn1; broken C-C in O=C(Nc1nccnn1)c1cccnc1 412, Cl-H in Cl (hydrogen chloride) 431; formed C-Cl in Clc1cccnc1 (3-chloropyridine) 404, C-H in O=CNc1nccnn1 402; ΔH 843 - 806 = 37 kJ/mol